Relaxed molecules: calculated positions (Å); atoms in the order of the SMILES, hydrogens last

C1: at (-1.093, -0.379, -3.238)
N2: at (-0.987, -0.236, -1.802)
C3: at (-2.267, 0.044, -1.172)
C4: at (-0.207, -1.203, -1.178)
C5: at (0.486, -2.204, -1.749)
C6: at (1.236, -3.017, -0.732)
C7: at (1.193, -2.124, 0.515)
C8: at (-0.033, -1.200, 0.330)
C9: at (0.181, 0.151, 0.958)
C10: at (-0.366, 0.447, 2.206)
C11: at (-0.135, 1.670, 2.820)
C12: at (0.649, 2.600, 2.157)
N13: at (0.894, 3.900, 2.791)
O14: at (0.407, 4.094, 3.895)
O15: at (1.571, 4.713, 2.177)
C16: at (1.207, 2.344, 0.912)
C17: at (0.968, 1.114, 0.320)
H18: at (-1.611, -1.303, -3.529)
H19: at (-1.643, 0.469, -3.639)
H20: at (-0.098, -0.389, -3.678)
H21: at (-2.972, -0.791, -1.279)
H22: at (-2.131, 0.253, -0.114)
H23: at (-2.703, 0.926, -1.637)
H24: at (0.469, -2.448, -2.801)
H25: at (2.259, -3.244, -1.030)
H26: at (0.737, -3.976, -0.557)
H27: at (2.087, -1.498, 0.537)
H28: at (1.152, -2.677, 1.452)
H29: at (-0.913, -1.657, 0.795)
H30: at (-0.981, -0.290, 2.706)
H31: at (-0.548, 1.912, 3.786)
H32: at (1.807, 3.100, 0.430)
H33: at (1.383, 0.898, -0.655)

Bonds of each atom but hydrogen, with their lengths:
C1: N2 1.447, H18 1.099, H19 1.087, H20 1.088
N2: C1 1.447, C3 1.454, C4 1.390
C3: N2 1.454, H21 1.098, H22 1.087, H23 1.088
C4: N2 1.390, C5 1.345, C8 1.518
C5: C4 1.345, C6 1.503, H24 1.080
C6: C5 1.503, C7 1.534, H25 1.089, H26 1.095
C7: C6 1.534, C8 1.546, H27 1.092, H28 1.089
C8: C4 1.518, C7 1.546, C9 1.505, H29 1.095
C9: C8 1.505, C10 1.394, C17 1.398
C10: C9 1.394, C11 1.388, H30 1.082
C11: C10 1.388, C12 1.385, H31 1.078
C12: C11 1.385, N13 1.467, C16 1.388
N13: C12 1.467, O14 1.222, O15 1.223
O14: N13 1.222
O15: N13 1.223
C16: C12 1.388, C17 1.386, H32 1.079
C17: C9 1.398, C16 1.386, H33 1.081

Double bonds: C4=C5, N13=O14
Aromatic bonds: C9:C10, C9:C17, C10:C11, C11:C12, C12:C16, C16:C17

SMILES: CN(C)C1=CCC[C@H]1c1ccc([N+](=O)[O-])cc1


N1: at (1.314, -2.241, 1.104)
C2: at (0.307, -1.376, 0.666)
O3: at (-0.140, -1.623, -0.727)
C4: at (-1.341, -2.187, -0.833)
F5: at (-1.596, -2.435, -2.102)
F6: at (-1.434, -3.338, -0.149)
F7: at (-2.321, -1.396, -0.358)
C8: at (0.846, 0.054, 0.604)
O9: at (2.033, 0.271, 0.460)
N10: at (-0.101, 1.013, 0.703)
C11: at (0.228, 2.399, 0.444)
C12: at (0.051, 2.753, -1.011)
F13: at (-1.287, 2.593, -1.350)
H14: at (1.067, -3.214, 1.023)
H15: at (2.197, -2.031, 0.661)
H16: at (-0.575, -1.448, 1.298)
H17: at (-1.064, 0.735, 0.621)
H18: at (-0.409, 3.033, 1.058)
H19: at (1.265, 2.553, 0.733)
H20: at (0.638, 2.093, -1.649)
H21: at (0.322, 3.791, -1.197)

Bonds of each atom but hydrogen, with their lengths:
N1: C2 1.398, H14 1.007, H15 1.010
C2: N1 1.398, O3 1.484, C8 1.529, H16 1.087
O3: C2 1.484, C4 1.331
C4: O3 1.331, F5 1.318, F6 1.342, F7 1.346
F5: C4 1.318
F6: C4 1.342
F7: C4 1.346
C8: C2 1.529, O9 1.215, N10 1.351
O9: C8 1.215
N10: C8 1.351, C11 1.448, H17 1.006
C11: N10 1.448, C12 1.508, H18 1.088, H19 1.087
C12: C11 1.508, F13 1.390, H20 1.090, H21 1.089
F13: C12 1.390

Double bond: C8=O9

SMILES: N[C@H](OC(F)(F)F)C(=O)NCCF


N1: at (-0.610, -0.949, -4.644)
C2: at (-0.849, -0.729, -3.297)
C3: at (0.027, -1.226, -2.328)
C4: at (-0.248, -1.053, -0.982)
C5: at (-1.397, -0.377, -0.564)
C6: at (-1.727, -0.158, 0.864)
O7: at (-2.692, 0.508, 1.195)
C8: at (-0.821, -0.750, 1.931)
C9: at (0.431, 0.076, 2.111)
C10: at (0.342, 1.458, 2.288)
C11: at (1.483, 2.229, 2.468)
C12: at (2.715, 1.600, 2.471)
F13: at (3.823, 2.340, 2.645)
C14: at (2.844, 0.235, 2.301)
C15: at (1.690, -0.520, 2.120)
C16: at (-2.266, 0.122, -1.539)
C17: at (-2.004, -0.053, -2.883)
H18: at (-1.057, -0.305, -5.273)
H19: at (0.348, -1.127, -4.890)
H20: at (0.923, -1.748, -2.637)
H21: at (0.455, -1.435, -0.256)
H22: at (-1.401, -0.759, 2.854)
H23: at (-0.554, -1.777, 1.685)
H24: at (-0.629, 1.934, 2.283)
H25: at (1.428, 3.299, 2.608)
H26: at (3.824, -0.219, 2.313)
H27: at (1.774, -1.591, 1.991)
H28: at (-3.153, 0.649, -1.214)
H29: at (-2.693, 0.329, -3.627)

Bonds of each atom but hydrogen, with their lengths:
N1: C2 1.386, H18 1.005, H19 1.005
C2: N1 1.386, C3 1.398, C17 1.401
C3: C2 1.398, C4 1.385, H20 1.082
C4: C3 1.385, C5 1.397, H21 1.080
C5: C4 1.397, C6 1.482, C16 1.398
C6: C5 1.482, O7 1.218, C8 1.520
O7: C6 1.218
C8: C6 1.520, C9 1.511, H22 1.090, H23 1.089
C9: C8 1.511, C10 1.396, C15 1.393
C10: C9 1.396, C11 1.389, H24 1.081
C11: C10 1.389, C12 1.383, H25 1.081
C12: C11 1.383, F13 1.344, C14 1.382
F13: C12 1.344
C14: C12 1.382, C15 1.391, H26 1.080
C15: C9 1.393, C14 1.391, H27 1.082
C16: C5 1.398, C17 1.380, H28 1.082
C17: C2 1.401, C16 1.380, H29 1.084

Double bond: C6=O7
Aromatic bonds: C2:C3, C2:C17, C3:C4, C4:C5, C5:C16, C9:C10, C9:C15, C10:C11, C11:C12, C12:C14, C14:C15, C16:C17

SMILES: Nc1ccc(C(=O)Cc2ccc(F)cc2)cc1


C1: at (0.189, -0.017, 3.672)
C2: at (0.520, -0.336, 2.414)
C3: at (-0.015, 0.341, 1.248)
C4: at (0.341, -0.003, 0.011)
O5: at (-0.156, 0.697, -1.074)
P6: at (-0.196, 0.005, -2.495)
O7: at (0.930, -0.861, -2.809)
O8: at (-1.614, -0.680, -2.493)
O9: at (-0.422, 1.239, -3.444)
H10: at (-0.510, 0.782, 3.879)
H11: at (0.610, -0.546, 4.512)
H12: at (1.223, -1.141, 2.235)
H13: at (-0.718, 1.151, 1.390)
H14: at (1.038, -0.794, -0.234)
H15: at (-1.632, -1.453, -3.065)
H16: at (0.409, 1.617, -3.745)

Bonds of each atom but hydrogen, with their lengths:
C1: C2 1.339, H10 1.082, H11 1.078
C2: C1 1.339, C3 1.451, H12 1.084
C3: C2 1.451, C4 1.332, H13 1.082
C4: C3 1.332, O5 1.384, H14 1.082
O5: C4 1.384, P6 1.581
P6: O5 1.581, O7 1.455, O8 1.575, O9 1.573
O7: P6 1.455
O8: P6 1.575, H15 0.962
O9: P6 1.573, H16 0.961

Double bonds: C1=C2, C3=C4, P6=O7

SMILES: C=C/C=C/OP(=O)(O)O


C1: at (2.741, -0.296, -2.051)
P2: at (2.136, 0.684, -0.619)
C3: at (1.670, 2.224, -1.507)
C4: at (0.470, -0.077, -0.430)
C5: at (0.533, -1.528, 0.077)
C6: at (-0.779, -1.760, 0.865)
C7: at (-1.519, -0.410, 0.862)
C8: at (-2.242, -0.137, 2.164)
N9: at (-3.519, 0.316, 2.043)
O10: at (-1.713, -0.291, 3.248)
C11: at (-0.405, 0.615, 0.614)
H12: at (2.014, -0.319, -2.865)
H13: at (2.955, -1.316, -1.735)
H14: at (3.669, 0.141, -2.420)
H15: at (2.571, 2.725, -1.859)
H16: at (1.158, 2.902, -0.825)
H17: at (1.021, 2.020, -2.362)
H18: at (-0.044, -0.050, -1.399)
H19: at (0.658, -2.236, -0.741)
H20: at (1.391, -1.646, 0.743)
H21: at (-1.391, -2.544, 0.422)
H22: at (-0.567, -2.041, 1.894)
H23: at (-2.224, -0.372, 0.027)
H24: at (-3.935, 0.486, 1.149)
H25: at (-4.013, 0.579, 2.876)
H26: at (0.156, 0.754, 1.541)
H27: at (-0.785, 1.584, 0.291)

Bonds of each atom but hydrogen, with their lengths:
C1: P2 1.838, H12 1.092, H13 1.089, H14 1.090
P2: C1 1.838, C3 1.838, C4 1.841
C3: P2 1.838, H15 1.089, H16 1.089, H17 1.093
C4: P2 1.841, C5 1.538, C11 1.528, H18 1.097
C5: C4 1.538, C6 1.548, H19 1.089, H20 1.093
C6: C5 1.548, C7 1.540, H21 1.089, H22 1.088
C7: C6 1.540, C8 1.514, C11 1.534, H23 1.093
C8: C7 1.514, N9 1.360, O10 1.216
N9: C8 1.360, H24 1.001, H25 1.004
O10: C8 1.216
C11: C4 1.528, C7 1.534, H26 1.092, H27 1.090

Double bond: C8=O10

SMILES: CP(C)[C@H]1CC[C@@H](C(N)=O)C1


C1: at (2.630, -0.236, -0.256)
C2: at (1.596, -0.436, 0.564)
C3: at (1.562, -1.504, 1.613)
C4: at (0.399, 0.443, 0.470)
C5: at (0.192, 1.457, 1.401)
C6: at (-0.897, 2.308, 1.263)
C7: at (-1.755, 2.118, 0.190)
N8: at (-1.598, 1.134, -0.699)
C9: at (-0.561, 0.320, -0.542)
S10: at (-0.354, -1.052, -1.713)
C11: at (-2.004, -1.017, -2.405)
O12: at (-0.262, -2.287, -0.892)
H13: at (2.613, 0.544, -1.005)
H14: at (3.511, -0.860, -0.198)
H15: at (2.512, -2.035, 1.655)
H16: at (0.768, -2.212, 1.379)
H17: at (1.356, -1.075, 2.595)
H18: at (0.897, 1.587, 2.211)
H19: at (-1.072, 3.109, 1.967)
H20: at (-2.604, 2.769, 0.034)
H21: at (-2.152, -0.091, -2.953)
H22: at (-2.732, -1.111, -1.604)
H23: at (-2.042, -1.875, -3.071)

Bonds of each atom but hydrogen, with their lengths:
C1: C2 1.335, H13 1.082, H14 1.081
C2: C1 1.335, C3 1.497, C4 1.488
C3: C2 1.497, H15 1.089, H16 1.089, H17 1.091
C4: C2 1.488, C5 1.392, C9 1.400
C5: C4 1.392, C6 1.389, H18 1.082
C6: C5 1.389, C7 1.387, H19 1.081
C7: C6 1.387, N8 1.335, H20 1.081
N8: C7 1.335, C9 1.328
C9: C4 1.400, N8 1.328, S10 1.816
S10: C9 1.816, C11 1.790, O12 1.486
C11: S10 1.790, H21 1.086, H22 1.086, H23 1.087
O12: S10 1.486

Double bonds: C1=C2, S10=O12
Aromatic bonds: C4:C5, C4:C9, C5:C6, C6:C7, C7:N8, N8:C9

SMILES: C=C(C)c1cccnc1[S@](C)=O